## Calculated reaction thermochemistry (gas phase, 298.15 K, from a machine-learned potential, ±0.03 eV)

reaction	type	ΔH (eV)
NC(=O)CC(O)=CCF + hydrogen chloride (Cl) -> NC(=O)CC(O)(Cl)CCF	addition of hydrogen chloride to the C=C bond	-0.741
NC(=O)CC(O)=CCO + methane (C) -> CCC(O)=CCO + formamide (NC=O)	exchange of groups with methane	0.413
NCC(O)=CCCO + hydrogen chloride (Cl) -> NCC(O)C(Cl)CCO	addition of hydrogen chloride to the C=C bond	-0.468